Geometry, calculated (gas phase, Å, at the energy minimum)

18
C7H8N2O
H -2.7066 1.2680 -0.1032
H -0.4864 1.1840 -1.2401
N -1.5680 0.5015 1.4705
C 2.4799 -1.0954 -0.6485
H -3.3400 -0.1751 0.7060
C 1.1955 0.1465 -2.0489
H 1.0349 0.5267 -3.0495
H 3.3485 -1.7281 -0.5215
H 0.2040 0.3973 2.3983
O -2.1772 0.8279 2.5349
C 0.5411 0.0045 0.2597
H 1.9078 -1.2015 1.4141
C -0.2677 0.3148 1.4305
C -2.4483 0.2974 0.3108
N 2.2581 -0.6446 -1.8867
C 1.6714 -0.8000 0.4385
C 0.3236 0.5026 -1.0284
H -1.9706 -0.3265 -0.4362

Structure: C/[N+]([O-])=C\c1ccncc1

25
C11H13N
C -0.7950 -0.3013 -0.1393
C 2.5718 0.9704 0.2434
C -1.9062 -0.8173 -0.9953
H -2.3583 -2.5111 -2.2668
H 3.0059 1.5352 3.5663
C -2.3680 0.2290 -2.0098
H 0.6817 0.7078 3.6662
C 2.4998 1.2406 2.6580
H 4.1966 1.7039 1.4173
C -1.5161 -2.1178 -1.6979
H 3.0967 1.0450 -0.6992
H -0.6946 -1.9517 -2.3970
H -1.5480 -0.3203 1.9005
C 1.2612 0.5025 0.3127
H -2.6595 1.1537 -1.5149
H -1.1984 -2.8715 -0.9797
H -3.2178 -0.1435 -2.5812
C -0.7443 -0.1129 1.2144
C 0.5570 0.3989 1.5316
H -1.5718 0.4629 -2.7187
H -2.7348 -1.0279 -0.3169
C 3.1801 1.3370 1.4323
H 0.6459 0.0419 -1.6598
N 0.4187 0.0696 -0.6845
C 1.1974 0.7770 2.7182

Structure: CC(C)c1cc2ccccc2[nH]1

24
C8H10BrN3O2
C 1.5796 -0.4018 1.9882
C 0.7547 0.9143 0.3542
H 0.2577 3.6647 1.2210
H -3.0765 -3.6048 -1.4174
N 0.1750 -0.1126 -0.2948
C 0.3245 -1.2926 0.2589
C -1.9987 -3.4957 -1.4437
Br 2.5740 -0.5693 3.5866
H -1.5126 -4.4315 -1.1793
H 1.1261 -2.5263 1.8508
C 1.0526 3.3156 0.5562
H 1.9253 3.0818 1.1538
H 0.0358 3.2534 -1.8310
H -1.3035 2.5202 -0.9286
N 1.4607 0.8100 1.5003
H -1.6735 -3.2252 -2.4464
N 0.6398 2.1456 -0.1934
H 1.2931 4.1084 -0.1483
C -1.5849 -2.4193 -0.4916
O -0.2137 -2.3642 -0.4188
H -0.2783 1.5119 -1.9556
C 1.0284 -1.5430 1.4256
C -0.2831 2.3661 -1.2894
O -2.3026 -1.7057 0.1427

Structure: CC(=O)Oc1cc(Br)nc(N(C)C)n1